Geometry (calculated, gas phase, Å, at the energy minimum):

27
C9H9BN4O4
C 1.1355 -0.6195 0.6064
H -2.7157 0.7639 -1.1063
H -2.7300 1.1288 1.0870
C 1.8456 0.2776 -0.2164
N 3.2527 -1.3310 1.4874
O -3.0039 0.2562 0.7748
C 1.9443 -1.4329 1.4473
H 4.8925 -0.3125 0.7383
C 1.1433 1.0820 -1.1380
C -0.2297 1.0419 -1.2389
B -0.9116 2.0164 -2.2691
N -0.7610 -2.1027 2.3980
C -1.1005 -1.6673 1.2463
C -0.2858 -0.6921 0.5131
C -0.9430 0.1476 -0.3799
N 3.2019 0.3926 -0.1655
H -2.0231 -2.0010 0.7817
C 3.8158 -0.3966 0.6779
H 1.4849 -2.1696 2.0883
O -0.2590 2.5232 -3.3488
H 1.7420 1.7610 -1.7328
H -1.3603 -3.2696 3.7189
H 0.6248 2.1777 -3.4749
O -1.6974 -3.0381 2.8507
H -2.5057 2.9962 -2.7816
O -2.2084 2.4041 -2.0863
N -2.3482 0.0635 -0.4777

Structure: O/N=C/c1c(NO)c(B(O)O)cc2ncncc12

27
C9H9BN4O4
H 0.7694 2.6825 -2.1413
C -0.6451 -0.6238 1.6638
O 2.3840 1.1234 -1.8491
O -0.1173 2.6092 -1.7719
C -0.5138 -1.7075 0.7660
H -0.4223 2.9068 0.1384
C -0.4397 0.6729 1.2661
C 0.5307 0.0402 -2.4111
N 1.6105 0.5438 -2.8726
C -0.0831 0.9400 -0.1052
H 0.3783 -2.4882 -2.3999
C -0.5830 -3.9327 0.3412
N -0.1869 -3.8077 -0.9499
N -0.7462 -2.9684 1.2144
C 0.1034 -0.1010 -1.0027
H -0.0874 -0.3996 -3.1846
H 3.1971 1.3417 -2.3110
H -0.0508 0.7213 3.8731
N 0.1252 2.2747 -0.4277
H -0.9479 -0.8654 2.6754
O -0.4326 1.5771 3.6767
B -0.6556 1.7918 2.3519
C -0.1298 -1.4388 -0.5595
H -1.2100 3.6127 2.7339
C 0.0391 -2.5851 -1.3759
H -0.7726 -4.9422 0.6788
O -1.1138 3.0223 1.9828

Structure: O/N=C\c1c(NO)c(B(O)O)cc2ncncc12

37
C14H20N2O
N -0.0142 -3.1378 -1.3075
C -2.1172 -2.4433 -0.4127
H -2.3107 -5.2081 -0.9894
C 0.0882 3.8133 0.3424
N -0.2452 1.4472 -0.4590
H 1.1412 4.0794 2.2254
C 1.0041 -0.1142 1.3468
O -0.3258 -5.6853 -0.7794
H 0.3199 -5.0784 -1.1693
H 0.9092 2.9209 -1.4403
C 1.1742 3.4194 1.3580
H -2.5268 -0.3337 -0.4661
H 0.0415 -0.4401 1.7391
C -1.4238 -4.8847 -0.4351
H 2.7663 0.9552 2.1124
H 0.7097 0.6364 -2.1726
C -1.8316 -1.1255 -0.7112
C -0.2621 0.6117 -1.6517
H 1.8099 1.2500 -0.0967
H -0.8411 3.1591 -1.4904
H -3.0492 -2.7214 0.0606
H 2.1667 3.5067 0.9078
H -0.1347 1.9201 2.1120
H -0.8755 3.8400 0.8557
C 1.7052 0.8621 2.3422
C -0.6160 -0.8100 -1.3231
C 0.8460 1.1157 0.4316
H 0.2705 4.8132 -0.0538
C 0.8689 1.9782 1.6795
C -1.1749 -3.4245 -0.7300
H -1.6458 -4.9998 0.6296
H 1.5608 -0.9699 0.9735
C 0.2501 -1.8553 -1.5945
H -1.0047 1.0264 -2.3374
H 1.2101 -1.6605 -2.0584
H 1.5752 0.6878 3.4068
C -0.0181 2.8499 -0.8448

Structure: OCc1ccc(CN2CCC[C@@H]3CC[C@H]32)cn1

26
C12H12N2
C -1.9149 1.7231 -3.1268
C 0.8168 -1.2375 2.8785
H 2.8710 -1.9666 3.2804
H 1.3952 0.7185 3.7653
C 0.3829 -0.5523 -0.3647
C -1.8076 0.3655 -1.1413
C 2.0526 -1.4090 3.7122
H -2.2763 -0.1201 -0.2981
C -0.5372 1.5988 -3.3004
C 0.7819 -1.8621 1.5105
H -3.6186 1.2116 -1.9230
N -3.3070 3.1032 -4.8237
H 1.8012 -1.8899 1.1003
C 1.7276 -0.0690 3.1074
C -2.6853 2.4870 -4.0651
H 1.9359 -1.5276 4.7780
H 2.3286 0.2605 2.2715
C -0.4259 0.2345 -1.3085
H -0.1303 -1.2257 3.3990
N -0.1251 -1.1322 0.6440
H 1.2687 0.7535 -2.5181
H 1.4555 -0.6144 -0.5867
C 0.1991 0.8545 -2.3894
C -2.5505 1.1050 -2.0437
H -0.0566 2.0794 -4.1397
H 0.4180 -2.8887 1.5820

Structure: N#Cc1ccc(/C=N/CC2CC2)cc1

46
C16H23N5O2
C 1.1630 5.3212 1.5366
N -1.7057 -0.6376 -0.5975
H -0.3349 -3.2778 1.2814
C -2.5632 -1.6958 -0.6292
H -2.4052 0.2546 -2.3378
C 0.6913 -2.4561 -0.4622
C -1.4541 0.0203 -1.8703
H 1.4324 -3.3682 1.3668
H -0.9048 0.9334 -1.6657
H 2.5236 3.7267 2.0222
H 1.9758 -3.7130 -1.6498
N -3.2293 -2.1298 -1.6546
C -3.9986 -3.1681 -1.1291
N -0.3108 4.9397 -0.3186
H 2.8486 -2.5842 -0.6205
H -0.1264 3.1249 -1.2765
O 1.7045 1.4187 -1.1477
H 2.5784 -0.6159 0.6026
C -0.6774 -0.5832 0.4099
O -2.8033 -2.3527 0.5310
C 1.0525 0.8684 1.1347
H 2.0460 -1.9991 -2.0830
C 1.7876 1.8384 0.1976
C 1.9674 -2.6990 -1.2527
C -3.7398 -3.3093 0.1820
H -0.1556 -2.6141 -1.1347
N 0.6212 -1.0424 -0.0763
C 1.7238 4.0623 1.3726
C 0.1478 5.7094 0.6716
H 1.5064 5.9922 2.3105
C 0.5722 -3.4389 0.7005
H -1.0314 -1.1874 1.2523
C 0.2413 3.7320 -0.4623
H 1.2048 1.2097 2.1596
H -4.6738 -3.7350 -1.7435
C 1.2539 3.2370 0.3576
H -4.0735 -3.9610 0.9652
H -0.8804 -0.6141 -2.5494
N -0.3746 0.7836 0.7985
H 0.5399 -4.4563 0.3125
H 1.4584 -1.1321 1.8855
H 1.3087 0.5332 -1.1529
H 2.8411 1.8404 0.5088
H -0.3158 6.6825 0.7712
C 1.5466 -0.5685 0.9473
H -0.9790 1.1110 1.5355

Structure: CC(C)N1C[C@@H]([C@@H](O)c2cccnc2)N[C@H]1N(C)c1ncco1